**Proton affinities of COCCO (calculated, isolated molecules, 298.15 K, ±0.4 kcal/mol)**

{"ion_formed": "C[OH+]CCO", "atom": "O", "proton_affinity_kcal_per_mol": 198.4}
{"ion_formed": "COCC[OH2+]", "atom": "O", "proton_affinity_kcal_per_mol": 194.7}